Isomers (calculated, gas phase, 298.15 K, machine-learned potential, ±0.2 kcal/mol)

C9H19NO2

| isomer | relative enthalpy (kcal/mol) |
| --- | --- |
| COC/N=C(\CC(C)(C)C)OC | 0.0 |
| COC/N=C(/CC(C)(C)C)OC | 4.7 |

C11H15N

| isomer | relative enthalpy (kcal/mol) |
| --- | --- |
| CCc1cccc(/C=C/CN)c1 | 0.0 |
| CCc1cccc(/C=C\CN)c1 | 2.0 |

C8H13ClO

| isomer | relative enthalpy (kcal/mol) |
| --- | --- |
| C=C[C@@H](Cl)O/C=C\C(C)C | 0.0 |
| C=C[C@@H](Cl)O/C=C/C(C)C | 0.0 |

C9H7ClFNO2

| isomer | relative enthalpy (kcal/mol) |
| --- | --- |
| O=C(CCl)O/N=C/c1ccc(F)cc1 | 0.0 |
| O=C(CCl)O/N=C\c1ccc(F)cc1 | 1.7 |